Electron affinities of radicals (calculated, gas phase, 298.15 K, ±2 kJ/mol)

{"radical": "CC[CH]C(=O)OCN", "anion": "CC[CH-]C(=O)OCN", "electron_affinity_kj_per_mol": 155.4}
{"radical": "CC[CH]C(=O)OCCc1ccccc1", "anion": "CC[CH-]C(=O)OCCc1ccccc1", "electron_affinity_kj_per_mol": 167.8}
{"radical": "CC[CH]C(=O)OCSC", "anion": "CC[CH-]C(=O)OCSC", "electron_affinity_kj_per_mol": 184.2}
{"radical": "CC[CH]C(=O)OCS", "anion": "CC[CH-]C(=O)OCS", "electron_affinity_kj_per_mol": 184.2}
{"radical": "[CH2]C(=O)NCOC(=O)CCC", "anion": "[CH2-]C(=O)NCOC(=O)CCC", "electron_affinity_kj_per_mol": 184.4}
{"radical": "CC[CH]C(=O)OCO", "anion": "CC[CH-]C(=O)OCO", "electron_affinity_kj_per_mol": 189.1}
{"radical": "CC[CH]C(=O)OCCl", "anion": "CC[CH-]C(=O)OCCl", "electron_affinity_kj_per_mol": 201.2}
{"radical": "CC[CH]C(=O)OCNC(C)=O", "anion": "CC[CH-]C(=O)OCNC(C)=O", "electron_affinity_kj_per_mol": 207.2}
{"radical": "CC[CH]C(=O)OCOC(F)(F)F", "anion": "CC[CH-]C(=O)OCOC(F)(F)F", "electron_affinity_kj_per_mol": 208.3}
{"radical": "CCCC(=O)OC[S]", "anion": "CCCC(=O)OC[S-]", "electron_affinity_kj_per_mol": 231.8}
{"radical": "CCCC(=O)OC[N]C(C)=O", "anion": "CCCC(=O)OC[N-]C(C)=O", "electron_affinity_kj_per_mol": 294.9}